# Computed electron affinities of radicals (gas phase, 298.15 K, machine-learned potential, ±0.03 eV)

radical: anion; electron affinity (eV)
[CH2]S(=O)(=O)c1cccc(C=CCOC)c1: [CH2-]S(=O)(=O)c1cccc(C=CCOC)c1; 2.409